Computed heats of reaction (isolated molecules, 298.15 K, ±3 kJ/mol):

reaction	type	heat of reaction (kJ/mol)	Gibbs energy of reaction (kJ/mol)
CC(=O)CCCC(C)Cl + hydrogen, [H][H] -> CC(O)CCCC(C)Cl	hydrogenation of the C=O bond	-51.9	-14.3
c1cc2ccc3c(c2nn1)CCSCC3 + chlorine, ClCl -> ClC1CSCCc2c1ccc1ccnnc21 + hydrogen chloride, Cl	chlorination of a saturated carbon	-116.2	-113.3